## Enthalpies of homolysis (calculated, isolated molecules, 298.15 K, ±0.02 eV)

### OCCn1ncnn1

{"bond": "C-C", "radicals_formed": "[CH2]O + [CH2]n1ncnn1", "enthalpy_of_homolysis_ev": 3.636}
{"bond": "C-H", "radicals_formed": "O[CH]Cn1ncnn1 + hydrogen atom, [H]", "enthalpy_of_homolysis_ev": 4.123}
{"bond": "C-H", "radicals_formed": "OC[CH]n1ncnn1 + hydrogen atom, [H]", "enthalpy_of_homolysis_ev": 4.135}
{"bond": "C-O", "radicals_formed": "hydroxyl radical, [OH] + [CH2]Cn1ncnn1", "enthalpy_of_homolysis_ev": 4.195}
{"bond": "C-N", "radicals_formed": "[CH2]CO + C1=N[N]N=N1", "enthalpy_of_homolysis_ev": 4.524}
{"bond": "O-H", "radicals_formed": "[O]CCn1ncnn1 + hydrogen atom, [H]", "enthalpy_of_homolysis_ev": 4.672}
{"bond": "C-H", "radicals_formed": "OCCn1n[c]nn1 + hydrogen atom, [H]", "enthalpy_of_homolysis_ev": 5.267}

### CC(C)CC#CCS

{"bond": "C-S", "radicals_formed": "[CH2]C#CCC(C)C + sulfanyl radical, [SH]", "enthalpy_of_homolysis_ev": 2.670}
{"bond": "C-C", "radicals_formed": "isopropyl radical, C[CH]C + [CH2]C#CCS", "enthalpy_of_homolysis_ev": 3.350}
{"bond": "C-H", "radicals_formed": "CC(C)CC#C[CH]S + hydrogen atom, [H]", "enthalpy_of_homolysis_ev": 3.644}
{"bond": "S-H", "radicals_formed": "CC(C)CC#CC[S] + hydrogen atom, [H]", "enthalpy_of_homolysis_ev": 3.792}
{"bond": "C-H", "radicals_formed": "CC(C)[CH]C#CCS + hydrogen atom, [H]", "enthalpy_of_homolysis_ev": 3.872}
{"bond": "C-C", "radicals_formed": "methyl radical, [CH3] + C[CH]CC#CCS", "enthalpy_of_homolysis_ev": 3.891}
{"bond": "C-H", "radicals_formed": "C[C](C)CC#CCS + hydrogen atom, [H]", "enthalpy_of_homolysis_ev": 4.244}
{"bond": "C-H", "radicals_formed": "[CH2]C(C)CC#CCS + hydrogen atom, [H]", "enthalpy_of_homolysis_ev": 4.418}
{"bond": "C-C", "radicals_formed": "[C]#CCC(C)C + [CH2]S", "enthalpy_of_homolysis_ev": 5.049}
{"bond": "C-C", "radicals_formed": "[CH2]C(C)C + [C]#CCS", "enthalpy_of_homolysis_ev": 5.458}

### C#CC(C)F

{"bond": "C-C", "radicals_formed": "C#C[CH]F + methyl radical, [CH3]", "enthalpy_of_homolysis_ev": 3.548}
{"bond": "C-H", "radicals_formed": "C#C[C](C)F + hydrogen atom, [H]", "enthalpy_of_homolysis_ev": 3.808}
{"bond": "C-F", "radicals_formed": "C#C[CH]C + fluorine atom, [F]", "enthalpy_of_homolysis_ev": 4.336}
{"bond": "C-H", "radicals_formed": "C#CC([CH2])F + hydrogen atom, [H]", "enthalpy_of_homolysis_ev": 4.508}
{"bond": "C-C", "radicals_formed": "[C]#C + C[CH]F", "enthalpy_of_homolysis_ev": 5.292}
{"bond": "C-H", "radicals_formed": "[C]#CC(C)F + hydrogen atom, [H]", "enthalpy_of_homolysis_ev": 5.792}

### CCCC(C)(C)C(N)=O

{"bond": "C-C", "radicals_formed": "[CH2]CC + C[C](C)C(N)=O", "enthalpy_of_homolysis_ev": 3.469}
{"bond": "C-C", "radicals_formed": "CCC[C](C)C(N)=O + methyl radical, [CH3]", "enthalpy_of_homolysis_ev": 3.502}
{"bond": "C-C", "radicals_formed": "CCC[C](C)C + N[C]=O", "enthalpy_of_homolysis_ev": 3.635}
{"bond": "C-C", "radicals_formed": "ethyl radical, [CH2]C + [CH2]C(C)(C)C(N)=O", "enthalpy_of_homolysis_ev": 3.811}
{"bond": "C-C", "radicals_formed": "methyl radical, [CH3] + [CH2]CC(C)(C)C(N)=O", "enthalpy_of_homolysis_ev": 3.863}
{"bond": "C-N", "radicals_formed": "CCCC(C)(C)[C]=O + amino radical, [NH2]", "enthalpy_of_homolysis_ev": 4.215}
{"bond": "C-H", "radicals_formed": "CC[CH]C(C)(C)C(N)=O + hydrogen atom, [H]", "enthalpy_of_homolysis_ev": 4.259}
{"bond": "C-H", "radicals_formed": "C[CH]CC(C)(C)C(N)=O + hydrogen atom, [H]", "enthalpy_of_homolysis_ev": 4.267}
{"bond": "C-H", "radicals_formed": "[CH2]C(C)(CCC)C(N)=O + hydrogen atom, [H]", "enthalpy_of_homolysis_ev": 4.376}
{"bond": "C-H", "radicals_formed": "[CH2]CCC(C)(C)C(N)=O + hydrogen atom, [H]", "enthalpy_of_homolysis_ev": 4.409}
{"bond": "N-H", "radicals_formed": "CCCC(C)(C)C([NH])=O + hydrogen atom, [H]", "enthalpy_of_homolysis_ev": 4.857}

### Nc1cc(C(=O)O)no1

{"bond": "N-H", "radicals_formed": "[NH]c1cc(C(=O)O)no1 + hydrogen atom, [H]", "enthalpy_of_homolysis_ev": 3.865}
{"bond": "C-C", "radicals_formed": "Nc1c[c]no1 + O=[C]O", "enthalpy_of_homolysis_ev": 4.640}
{"bond": "C-O", "radicals_formed": "Nc1cc([C]=O)no1 + hydroxyl radical, [OH]", "enthalpy_of_homolysis_ev": 4.772}
{"bond": "O-H", "radicals_formed": "Nc1cc(C([O])=O)no1 + hydrogen atom, [H]", "enthalpy_of_homolysis_ev": 4.842}
{"bond": "C-N", "radicals_formed": "amino radical, [NH2] + O=C(O)c1c[c]on1", "enthalpy_of_homolysis_ev": 4.967}
{"bond": "C-H", "radicals_formed": "Nc1[c]c(C(=O)O)no1 + hydrogen atom, [H]", "enthalpy_of_homolysis_ev": 5.370}

### NC(=O)N1CCCCC1

{"bond": "C-N", "radicals_formed": "N[C]=O + C1CC[N]CC1", "enthalpy_of_homolysis_ev": 3.878}
{"bond": "C-H", "radicals_formed": "NC(=O)N1[CH]CCCC1 + hydrogen atom, [H]", "enthalpy_of_homolysis_ev": 4.053}
{"bond": "C-N", "radicals_formed": "amino radical, [NH2] + O=[C]N1CCCCC1", "enthalpy_of_homolysis_ev": 4.082}
{"bond": "C-H", "radicals_formed": "NC(=O)N1CC[CH]CC1 + hydrogen atom, [H]", "enthalpy_of_homolysis_ev": 4.289}
{"bond": "C-H", "radicals_formed": "NC(=O)N1C[CH]CCC1 + hydrogen atom, [H]", "enthalpy_of_homolysis_ev": 4.364}
{"bond": "N-H", "radicals_formed": "[NH]C(=O)N1CCCCC1 + hydrogen atom, [H]", "enthalpy_of_homolysis_ev": 4.608}

### C=CC1COC(CO)C1

{"bond": "C-H", "radicals_formed": "C=C[C]1COC(CO)C1 + hydrogen atom, [H]", "enthalpy_of_homolysis_ev": 3.608}
{"bond": "C-C", "radicals_formed": "C=CC1C[CH]OC1 + [CH2]O", "enthalpy_of_homolysis_ev": 3.664}
{"bond": "C-H", "radicals_formed": "C=CC1CO[C](CO)C1 + hydrogen atom, [H]", "enthalpy_of_homolysis_ev": 4.069}
{"bond": "C-H", "radicals_formed": "C=CC1[CH]OC(CO)C1 + hydrogen atom, [H]", "enthalpy_of_homolysis_ev": 4.108}
{"bond": "C-H", "radicals_formed": "C=CC1COC([CH]O)C1 + hydrogen atom, [H]", "enthalpy_of_homolysis_ev": 4.121}
{"bond": "C-O", "radicals_formed": "[CH2]C1CC(C=C)CO1 + hydroxyl radical, [OH]", "enthalpy_of_homolysis_ev": 4.196}
{"bond": "C-C", "radicals_formed": "vinyl radical, [CH]=C + OCC1C[CH]CO1", "enthalpy_of_homolysis_ev": 4.290}
{"bond": "C-H", "radicals_formed": "C=CC1[CH]C(CO)OC1 + hydrogen atom, [H]", "enthalpy_of_homolysis_ev": 4.303}
{"bond": "O-H", "radicals_formed": "C=CC1COC(C[O])C1 + hydrogen atom, [H]", "enthalpy_of_homolysis_ev": 4.640}
{"bond": "C-H", "radicals_formed": "C=[C]C1COC(CO)C1 + hydrogen atom, [H]", "enthalpy_of_homolysis_ev": 4.697}
{"bond": "C-H", "radicals_formed": "[CH]=CC1COC(CO)C1 + hydrogen atom, [H]", "enthalpy_of_homolysis_ev": 4.828}

### CCOC(=S)C[SiH3]

{"bond": "C-O", "radicals_formed": "ethyl radical, [CH2]C + [O]C(=S)C[SiH3]", "enthalpy_of_homolysis_ev": 2.825}
{"bond": "C-Si", "radicals_formed": "[CH2]C(=S)OCC + [SiH3]", "enthalpy_of_homolysis_ev": 3.365}
{"bond": "C-C", "radicals_formed": "CCO[C]=S + [CH2][SiH3]", "enthalpy_of_homolysis_ev": 3.846}
{"bond": "C-H", "radicals_formed": "CCOC(=S)[CH][SiH3] + hydrogen atom, [H]", "enthalpy_of_homolysis_ev": 3.911}
{"bond": "C-C", "radicals_formed": "methyl radical, [CH3] + [CH2]OC(=S)C[SiH3]", "enthalpy_of_homolysis_ev": 3.931}
{"bond": "Si-H", "radicals_formed": "CCOC(=S)C[SiH2] + hydrogen atom, [H]", "enthalpy_of_homolysis_ev": 3.999}
{"bond": "C-O", "radicals_formed": "CC[O] + [SiH3]C[C]=S", "enthalpy_of_homolysis_ev": 4.110}
{"bond": "C-H", "radicals_formed": "C[CH]OC(=S)C[SiH3] + hydrogen atom, [H]", "enthalpy_of_homolysis_ev": 4.245}
{"bond": "C-H", "radicals_formed": "[CH2]COC(=S)C[SiH3] + hydrogen atom, [H]", "enthalpy_of_homolysis_ev": 4.460}